Conformers of CN[C@@]1(SC)CCCC[C@]1(C)CN (computed, isolated molecules, atoms numbered as in the SMILES, hydrogens last, from a machine-learned potential, ±0.4 kJ/mol)

conformer: shape | energy above the lowest (kJ/mol)
- 1: C1-N2-C3-S4 -57°; N2-C3-S4-C5 -43°; C9-C10-C12-N13 155°; C10-C12-N13-H34 60°; N2 on C3 axial; S4 on C3 equatorial; C11 on C10 equatorial; C12 on C10 axial | 0.0
- 2: C1-N2-C3-S4 -68°; N2-C3-S4-C5 149°; C9-C10-C12-N13 54°; C10-C12-N13-H34 -166°; N2 on C3 axial; S4 on C3 equatorial; C11 on C10 equatorial; C12 on C10 axial | 0.6
- 3: C1-N2-C3-S4 48°; N2-C3-S4-C5 57°; C9-C10-C12-N13 66°; C10-C12-N13-H34 80°; N2 on C3 equatorial; S4 on C3 axial; C11 on C10 axial; C12 on C10 equatorial | 4.7
- 4: C1-N2-C3-S4 -69°; N2-C3-S4-C5 -48°; C9-C10-C12-N13 157°; C10-C12-N13-H34 80°; N2 on C3 axial; S4 on C3 equatorial; C11 on C10 equatorial; C12 on C10 axial | 6.5
- 5: C1-N2-C3-S4 -68°; N2-C3-S4-C5 149°; C9-C10-C12-N13 -62°; C10-C12-N13-H34 -172°; N2 on C3 axial; S4 on C3 equatorial; C11 on C10 equatorial; C12 on C10 axial | 7.5